Calculated conformers (gas phase, atoms numbered as in the SMILES, hydrogens last, ±0.1 kcal/mol)

CS(=O)(=O)c1ccc(-c2ccc(C#N)cc2)[nH]1

| conformer | shape | energy above the lowest (kcal/mol) |
| --- | --- | --- |
| 1 | C1-S2-C5-C6 -83°; C7-C8-C9-C10 158° | 0.00 |
| 2 | C1-S2-C5-C6 79°; C7-C8-C9-C10 155° | 0.04 |

Cc1ccc2c(C(=O)O)c[nH]c2c1

| conformer | shape | energy above the lowest (kcal/mol) |
| --- | --- | --- |
| 1 | C5-C6-C7-O8 0°; C6-C7-O9-H19 -180° | 0.00 |
| 2 | C5-C6-C7-O8 179°; C6-C7-O9-H19 180° | 0.41 |
| 3 | C5-C6-C7-O8 165°; C6-C7-O9-H19 -7° | 6.05 |
| 4 | C5-C6-C7-O8 8°; C6-C7-O9-H19 6° | 6.47 |